Distorted molecules, calculated positions (Å) and forces (kJ/mol/Å, ±0.9). Atoms in the order of the SMILES, hydrogens last

COc1ccc(C[C@H](O)[C@H](O)[S@](C)=O)cc1

Energy above the relaxed shape: 274.5 kJ/mol

32
positions, forces
C 5.744 0.977 -0.800 -623.4 -52.5 0.3
O 4.433 1.821 -0.907 152.5 -81.4 -10.2
C 3.247 1.283 -0.475 164.1 5.5 -22.1
C 3.182 0.025 0.139 -162.7 305.1 -147.5
C 1.906 -0.319 0.474 40.2 -417.0 242.9
C 0.832 0.486 0.412 -282.0 -92.1 -5.2
C -0.559 -0.062 0.795 216.8 9.9 -56.7
C -1.302 -0.626 -0.344 -288.7 -23.3 -199.1
O -1.817 0.420 -1.280 456.7 -359.2 -153.7
C -2.614 -1.504 0.052 79.0 266.7 -103.2
O -3.345 -1.856 -1.073 19.1 -18.1 101.1
S -3.479 -0.487 1.286 -284.5 155.7 -185.4
C -5.098 -1.444 1.236 111.0 134.1 -359.3
O -3.854 0.807 0.469 84.2 -176.2 150.3
C 0.926 1.695 -0.213 458.8 -315.4 82.5
C 2.120 2.101 -0.678 211.4 -8.5 -10.1
H 6.394 1.586 -1.226 295.6 226.3 -154.6
H 5.550 0.056 -1.299 14.1 -52.7 -78.7
H 5.822 0.757 0.196 85.0 -15.4 243.5
H 4.013 -0.551 0.264 174.1 -150.9 35.6
H 1.777 -1.361 0.960 6.6 162.4 -78.0
H -1.091 0.683 1.291 -108.1 133.6 60.3
H -0.428 -0.834 1.503 29.4 -100.8 91.9
H -0.744 -1.333 -0.958 36.2 34.6 1.4
H -2.498 0.786 -0.839 -380.9 237.1 253.9
H -2.368 -2.358 0.528 109.9 -271.9 170.0
H -3.201 -1.078 -1.580 -21.5 110.5 -157.7
H -5.410 -1.486 0.070 72.6 13.7 285.5
H -5.781 -0.921 1.840 -80.1 72.6 55.5
H -4.890 -2.383 1.626 20.2 -184.1 58.2
H 0.171 2.239 -0.332 -602.7 422.6 -87.0
H 2.283 3.051 -1.141 -2.8 29.5 -23.7

Bond to hydrogen, length, relaxed length, force on H away from its neighbour:
C1–H17 0.987 1.084 400.9
C1–H18 1.065 1.093 79.9
C1–H19 1.023 1.091 246.9
C4–H20 1.019 1.079 231.7
C5–H21 1.157 1.083 -179.8
C7–H22 1.041 1.091 179.6
C7–H23 1.056 1.093 139.0
C8–H24 1.090 1.092 -4.7
O9–H25 0.890 0.972 514.7
C10–H26 1.008 1.091 337.4
O11–H27 0.940 0.968 173.3
C13–H28 1.208 1.086 -294.9
C13–H29 1.051 1.088 120.1
C13–H30 1.038 1.089 192.5
C15–H31 0.938 1.081 741.1
C16–H32 1.069 1.081 36.0

CN(C)C(=O)C(=O)C(=O)O

Energy above the relaxed shape: 46.0 kJ/mol

17
positions, forces
C 2.251 -0.204 0.118 -5.7 -21.8 -2.7
N 0.822 -0.446 0.003 -7.8 169.2 1.0
C 0.417 -1.843 -0.019 -10.0 23.3 -6.2
C 0.031 0.691 -0.138 -269.9 -974.3 -49.8
O 0.364 1.779 -0.110 260.5 733.9 28.7
C -1.479 0.346 -0.429 21.3 58.1 -4.8
O -1.843 -0.513 -1.190 25.7 13.8 23.9
C -2.514 1.312 0.200 -25.2 -41.9 -10.2
O -3.637 0.938 0.373 -2.1 11.6 6.0
O -2.071 2.521 0.517 23.0 14.2 1.2
H 2.765 -0.627 -0.746 6.9 2.0 1.8
H 2.428 0.865 0.160 4.9 -1.4 0.6
H 2.628 -0.680 1.022 7.1 2.1 1.7
H -0.633 -1.954 0.215 -1.8 -2.4 0.7
H 1.004 -2.372 0.730 -0.1 1.0 1.2
H 0.608 -2.284 -0.997 -1.4 -1.7 0.2
H -1.116 2.565 0.294 -25.5 14.1 6.5

Bond to hydrogen, length, relaxed length, force on H away from its neighbour:
C1–H11 1.091 1.091 1.1
C1–H12 1.084 1.084 -0.6
C1–H13 1.089 1.089 3.0
C3–H14 1.081 1.081 2.1
C3–H15 1.089 1.089 0.3
C3–H16 1.090 1.090 0.3
O10–H17 0.982 0.982 -25.7

CC(C)BCC1CCC1

Energy above the relaxed shape: 709.6 kJ/mol

26
positions, forces
C -1.729 1.707 -1.874 -341.8 498.8 -264.6
C -0.967 0.660 -1.202 -383.0 112.6 207.2
C -1.106 -0.456 -2.104 53.4 -766.2 -398.7
B 0.463 1.076 -1.096 66.4 -172.9 340.5
C 1.187 0.693 0.265 720.1 540.8 -857.7
C 0.589 0.150 1.289 -285.9 -639.6 416.1
C 1.394 -0.373 2.396 -426.3 284.6 794.5
C 0.610 -1.652 2.485 371.3 -332.8 94.1
C 0.500 -1.429 1.003 -863.8 105.4 299.5
H -1.861 2.840 -1.400 50.4 -291.0 -45.6
H -2.906 1.437 -2.212 305.1 37.3 95.7
H -1.170 1.952 -2.800 -71.5 -3.2 -1.6
H -1.675 0.615 -0.266 200.7 -110.9 -86.4
H -0.486 -1.573 -1.756 -212.4 294.4 -27.5
H -2.269 -0.776 -2.453 298.7 85.7 128.0
H -0.520 -0.541 -3.208 -137.9 146.2 263.9
H 0.977 1.540 -1.966 113.6 98.0 -164.0
H 2.253 0.005 -0.151 -275.5 189.2 119.7
H 1.681 1.696 0.506 -6.2 -74.5 -13.3
H -0.400 0.428 1.642 6.7 52.5 -23.5
H 1.409 0.204 3.514 -37.1 -64.1 -253.9
H 2.324 -0.590 2.416 629.6 -96.8 -160.7
H -0.127 -1.635 3.260 -152.5 28.6 -69.4
H 1.156 -2.668 2.761 -42.6 202.6 -40.4
H -0.527 -1.803 0.763 48.3 50.0 -81.1
H 1.091 -1.780 0.310 372.2 -175.2 -270.6

Bond to hydrogen, length, relaxed length, force on H away from its neighbour:
C1–H10 1.235 1.089 -289.8
C1–H11 1.254 1.092 -320.2
C1–H12 1.109 1.091 -35.4
C2–H13 1.174 1.093 -185.6
C3–H14 1.324 1.090 -355.0
C3–H15 1.256 1.091 -334.1
C3–H16 1.253 1.091 -307.0
B4–H17 1.112 1.201 221.7
C5–H18 1.335 1.099 -354.7
C5–H19 1.144 1.102 -70.8
C6–H20 1.086 1.093 -0.3
C7–H21 1.258 1.088 -255.4
C7–H22 0.955 1.092 631.6
C8–H23 1.070 1.089 55.2
C8–H24 1.186 1.087 -202.6
C9–H25 1.119 1.088 -43.6
C9–H26 0.976 1.092 480.5

CN(/C=C/O)CCl

Energy above the relaxed shape: 73.9 kJ/mol

15
positions, forces
C 1.325 -0.349 -0.817 -268.6 -287.0 228.5
N 0.519 0.613 -0.135 -287.9 -18.2 206.2
C -0.464 0.066 0.853 189.2 -235.2 -94.7
C -0.555 -1.253 1.249 268.1 128.3 -260.8
O -1.294 -1.768 2.222 -223.9 191.8 158.3
C -0.091 1.602 -0.943 16.1 65.5 61.9
Cl -1.311 0.949 -2.233 43.6 30.4 55.3
H 1.906 0.178 -1.426 238.9 163.8 -275.2
H 1.943 -0.869 -0.064 -25.3 7.3 -43.3
H 0.645 -1.089 -1.350 103.7 63.3 29.0
H -1.078 0.784 1.293 -81.9 117.6 54.8
H 0.131 -2.012 0.780 -90.9 78.9 57.0
H -1.851 -0.985 2.572 109.3 -202.0 -53.1
H 0.720 2.073 -1.512 -61.2 8.6 -9.0
H -0.661 2.351 -0.292 71.1 -113.1 -115.0

Bond to hydrogen, length, relaxed length, force on H away from its neighbour:
C1–H8 0.993 1.088 395.5
C1–H9 1.104 1.087 -47.1
C1–H10 1.138 1.095 -116.8
C3–H11 1.042 1.084 152.4
C4–H12 1.125 1.078 -132.4
O5–H13 1.023 0.960 -232.4
C6–H14 1.097 1.083 -36.9
C6–H15 1.144 1.084 -174.9

C=CCNC(=O)CN=[N+]=[N-]

Energy above the relaxed shape: 372.5 kJ/mol

18
positions, forces
C 1.180 0.780 -3.233 -490.1 428.1 142.4
C 0.841 1.184 -1.954 114.7 -247.0 -341.8
C 1.368 0.544 -0.793 150.0 20.0 586.7
N 0.240 -0.085 0.252 314.8 -369.5 -1312.4
C 0.067 0.305 1.398 191.7 320.3 158.9
O 0.602 1.226 1.948 196.7 275.6 132.7
C -0.849 -0.329 2.114 -996.6 -417.3 70.7
N -1.604 -1.511 1.190 86.0 98.2 93.2
N -2.542 -2.072 1.784 642.4 425.0 -300.0
N -3.317 -2.657 2.249 -586.3 -405.6 323.7
H 1.773 -0.005 -3.336 264.6 -297.6 -84.6
H 0.515 1.189 -4.088 168.2 -68.2 130.2
H 0.062 1.815 -1.798 -186.5 204.8 26.7
H 2.191 -0.199 -0.942 -110.5 24.4 -8.3
H 1.835 1.295 -0.016 -73.9 -99.9 -158.3
H -0.174 -0.934 -0.332 44.8 234.4 281.2
H -1.778 0.219 2.393 97.7 57.8 -48.3
H -0.604 -0.733 2.991 172.3 -183.7 307.1

Bond to hydrogen, length, relaxed length, force on H away from its neighbour:
C1–H11 0.989 1.083 403.6
C1–H12 1.158 1.079 -216.8
C2–H13 1.015 1.083 274.7
C3–H14 1.119 1.091 -96.4
C3–H15 1.177 1.089 -197.5
N4–H16 1.111 1.005 -343.8
C7–H17 1.114 1.090 -65.1
C7–H18 0.996 1.090 387.2

C=C[C@H](N)OC/C=C\c1ccc(OC)cc1

Energy above the relaxed shape: 86.8 kJ/mol

33
positions, forces
C 2.049 0.534 0.296 4.7 6.8 8.3
C 2.532 0.632 -0.941 -65.5 48.8 59.7
C 1.994 -0.135 -2.110 -64.5 182.1 165.7
N 3.128 -0.713 -2.631 -199.6 -524.9 -495.0
O 1.334 0.768 -3.015 20.6 -20.7 -19.6
C 0.060 1.196 -2.542 -0.5 -2.0 -1.4
C -0.953 0.107 -2.723 -2.7 -2.1 -0.1
C -1.618 -0.546 -1.759 1.1 2.1 0.7
C -1.553 -0.286 -0.311 0.6 2.5 0.0
C -1.628 1.002 0.236 -1.1 0.3 -0.6
C -1.519 1.209 1.599 0.3 3.8 0.1
C -1.335 0.128 2.461 0.0 -6.5 0.8
O -1.226 0.432 3.781 0.4 1.3 -0.9
C -1.022 -0.647 4.673 -0.8 -0.7 -2.5
C -1.288 -1.165 1.945 -0.1 3.7 -1.2
C -1.408 -1.355 0.570 0.1 -4.4 1.2
H 1.235 -0.142 0.530 -0.8 2.5 -0.5
H 2.453 1.125 1.105 2.3 -5.6 2.0
H 3.338 1.322 -1.168 -1.8 -3.6 -3.0
H 1.269 -0.879 -1.767 17.0 -10.5 -12.3
H 2.689 -1.271 -3.616 170.0 140.2 332.9
H 3.739 -0.131 -3.113 116.0 191.1 -37.8
H -0.199 2.064 -3.148 1.6 -2.3 1.6
H 0.136 1.514 -1.501 1.9 -1.3 -0.5
H -1.086 -0.225 -3.746 0.8 0.3 0.2
H -2.241 -1.383 -2.056 -0.7 -1.2 -0.9
H -1.793 1.849 -0.416 0.1 -1.3 0.3
H -1.578 2.202 2.021 -0.1 -0.5 -0.7
H -1.864 -1.341 4.650 0.4 -0.1 0.2
H -0.943 -0.207 5.660 -0.1 0.8 1.7
H -0.102 -1.183 4.437 0.2 -0.4 0.2
H -1.163 -2.022 2.588 0.3 -0.5 0.4
H -1.368 -2.364 0.176 0.0 2.1 0.7

Bond to hydrogen, length, relaxed length, force on H away from its neighbour:
C1–H17 1.084 1.084 -1.1
C1–H18 1.080 1.080 -0.7
C2–H19 1.085 1.085 -3.0
C3–H20 1.094 1.094 -8.0
N4–H21 1.214 1.011 -396.0
N4–H22 0.972 1.012 206.1
C6–H23 1.090 1.090 -3.1
C6–H24 1.091 1.091 -0.7
C7–H25 1.084 1.084 -0.4
C8–H26 1.085 1.085 1.6
C10–H27 1.082 1.082 -1.2
C11–H28 1.081 1.081 -0.7
C14–H29 1.091 1.091 -0.2
C14–H30 1.084 1.084 1.9
C14–H31 1.091 1.091 0.3
C15–H32 1.079 1.079 0.7
C16–H33 1.084 1.084 -2.2